Calculated isomers (gas phase, 298.15 K, machine-learned potential, ±2 kJ/mol)

**C6H9NO2**

isomer: relative enthalpy (kJ/mol)
C#CCCCC[N+](=O)[O-]: 455.3
COC(=O)CCCC#N: 37.9
N#CCCCCC(=O)O: 0.0

**C11H14ClNO2**

CCC(C)(C)c1ccc([N+](=O)[O-])cc1Cl: 218.0
COCCC(=N)OCc1ccc(Cl)cc1: 52.1
CN(CCCl)C(=O)COc1ccccc1: 0.0